Calculated forces (eV/Å, ±0.009) and positions (Å), distorted molecules. Atoms in the order of the SMILES, hydrogens last

O/N=C/CC1CCC1

Energy above the relaxed shape: 0.545 eV

atom Fx Fy Fz x y z
O1 -0.152 -0.091 0.672 2.951 -2.579 0.230
N2 -0.178 0.307 -0.619 2.169 -1.558 0.821
C3 0.804 -0.817 -0.473 1.920 -0.620 -0.020
C4 1.592 0.768 1.127 1.047 0.508 0.396
C5 -2.348 1.369 -1.408 -0.193 0.550 -0.373
C6 1.014 -2.050 2.641 -1.308 1.656 -0.068
C7 -1.194 0.749 -1.185 -2.365 0.577 -0.347
C8 0.074 0.434 -4.167 -1.298 -0.482 -0.124
H9 0.112 0.289 -0.517 2.985 -3.215 0.963
H10 -0.535 0.066 1.023 2.346 -0.678 -1.061
H11 -0.255 -0.193 -0.529 0.912 0.468 1.494
H12 0.093 -0.160 -0.026 1.578 1.455 0.223
H13 0.097 -0.579 0.549 0.002 0.692 -1.460
H14 -0.076 1.482 -0.756 -1.277 2.544 -0.612
H15 -0.154 0.355 -0.935 -1.253 1.812 1.043
H16 0.519 -0.532 1.339 -2.699 0.682 -1.436
H17 0.561 0.140 -0.162 -3.288 0.540 0.259
H18 0.000 -1.169 3.531 -1.241 -0.900 0.785
H19 0.026 -0.366 -0.105 -1.323 -1.287 -0.846

CC/C(=C/P(C)C)C1CC1

Energy above the relaxed shape: 0.845 eV

atom Fx Fy Fz x y z
C1 0.001 -0.036 0.007 0.223 -2.293 1.748
C2 0.001 0.012 -0.007 0.073 -0.794 1.945
C3 -0.010 0.078 0.006 0.196 0.053 0.703
C4 -0.117 -0.070 -0.059 0.555 -0.460 -0.486
P5 0.834 -0.288 -0.262 0.702 0.495 -2.024
C6 -3.573 3.574 4.020 -0.842 0.110 -2.832
C7 0.710 0.021 0.215 1.620 -0.739 -3.027
C8 -0.023 -0.020 0.004 -0.116 1.499 0.842
C9 0.011 0.008 0.011 -0.171 2.193 2.178
C10 -0.006 -0.025 0.005 -1.440 1.949 1.421
H11 0.002 0.006 -0.004 0.087 -2.810 2.696
H12 -0.001 0.007 0.002 -0.515 -2.677 1.045
H13 0.003 0.005 -0.005 1.212 -2.549 1.370
H14 0.000 -0.001 -0.007 0.821 -0.448 2.664
H15 0.012 0.003 -0.005 -0.895 -0.589 2.412
H16 -0.003 0.013 -0.006 0.756 -1.525 -0.557
H17 -0.238 -1.950 -0.302 -1.257 -0.835 -2.710
H18 0.134 0.323 -1.800 -1.026 0.601 -3.733
H19 2.218 -1.628 -1.755 -1.707 0.773 -2.112
H20 -0.019 0.024 0.020 1.650 -0.407 -4.064
H21 -0.024 0.039 0.034 1.155 -1.726 -2.985
H22 0.077 -0.109 -0.095 2.645 -0.814 -2.667
H23 -0.001 0.009 -0.009 0.244 2.106 0.023
H24 -0.003 -0.006 0.001 0.210 3.202 2.222
H25 0.006 -0.006 0.009 -0.002 1.606 3.067
H26 0.008 0.013 -0.007 -2.105 1.183 1.794
H27 0.000 0.004 -0.009 -1.929 2.785 0.947

S[C@@H]1C=C[C@H](Oc2ccccc2)C=C1

Energy above the relaxed shape: 1.805 eV

atom Fx Fy Fz x y z
S1 0.205 -0.096 -0.014 -1.408 1.787 1.465
C2 -0.654 -0.547 0.554 -0.676 0.305 2.286
C3 -2.082 0.859 0.735 0.832 0.302 2.209
C4 -0.863 -1.928 -1.188 1.535 -0.593 1.587
C5 1.408 0.668 0.784 0.899 -1.729 0.825
O6 -0.374 1.419 -3.211 1.179 -1.584 -0.540
C7 5.626 -1.416 4.327 0.567 -0.477 -1.279
C8 -8.035 -1.527 -2.667 -0.594 -0.597 -1.777
C9 3.078 0.842 0.082 -1.256 0.512 -2.409
C10 -2.601 -1.208 -0.565 -0.460 1.679 -2.529
C11 -2.777 8.277 -4.853 0.804 1.710 -1.937
C12 6.323 -7.438 5.358 1.272 0.728 -1.355
C13 -3.220 0.034 0.239 -0.505 -1.870 1.109
C14 1.468 -0.181 0.285 -1.297 -0.952 1.718
H15 -0.037 -0.046 0.230 -0.985 1.517 0.214
H16 0.558 -0.018 -1.038 -1.042 0.428 3.350
H17 0.812 1.127 0.574 1.263 1.125 2.688
H18 1.747 0.362 0.154 2.564 -0.559 1.445
H19 -0.095 -0.165 0.481 1.446 -2.652 1.006
H20 1.264 1.039 0.128 -1.231 -1.533 -1.718
H21 -0.471 0.007 -0.045 -2.197 0.402 -2.896
H22 0.295 0.043 0.358 -0.863 2.496 -3.124
H23 -0.091 -0.246 0.267 1.378 2.625 -2.096
H24 -1.948 0.169 -0.783 2.337 0.706 -0.898
H25 0.269 -0.064 0.140 -1.024 -2.725 0.677
H26 0.195 0.034 -0.330 -2.351 -1.122 1.925